Electron affinities of radicals, calculated (gas phase, 298.15 K, machine-learned potential, ±0.7 kcal/mol):

| radical | anion | electron affinity (kcal/mol) |
| --- | --- | --- |
| C=CCc1ccc(SC)c2cnc([N]C(C)=O)nc12 | C=CCc1ccc(SC)c2cnc([N-]C(C)=O)nc12 | 74.0 |
| [CH2]C(=O)Nc1ncc2c(SC)ccc(CC=C)c2n1 | C=CCc1ccc(SC)c2cnc(NC([CH2-])=O)nc12 | 50.4 |
| CSC1=C[N]C(C2CC2)=N1 | CSc1c[n-]c(C2CC2)n1 | 53.4 |